## Calculated proton affinities (isolated molecules, 298.15 K, from a machine-learned potential, ±0.5 kcal/mol)

### NCc1ccc2c(CN)cccc2c1F

ion formed: atom | proton affinity (kcal/mol)
- NCc1cccc2c(F)c(C[NH3+])ccc12: N | 224.8
- NCc1ccc2c(C[NH3+])cccc2c1F: N | 223.1

### O=C(CBr)Nc1cccc(Cl)c1

- [OH+]=C(CBr)Nc1cccc(Cl)c1: O | 203.6

### CC=C(O)CCOC

- CC=C(O)CC[OH+]C: O | 206.4

### CS(=O)c1ncccc1[SiH3]

- CS(=O)c1[nH+]cccc1[SiH3]: N | 220.4
- CS(=[OH+])c1ncccc1[SiH3]: O | 217.1

### CC(=O)N1C(=O)CC(=O)NC1=O

- CC(=O)N1C(=O)CC(=O)NC1=[OH+]: O | 201.5
- CC(=[OH+])N1C(=O)CC(=O)NC1=O: O | 201.2
- CC(=O)N1C(=O)NC(=O)CC1=[OH+]: O | 197.7
- CC(=O)N1C(=O)CC(=[OH+])NC1=O: O | 189.0

### CC(C#N)C(C)(C)C

- CC(C#[NH+])C(C)(C)C: N | 194.9

### COC(=O)C1CCCC(C(=O)O)N1

- COC(=O)C1CCCC(C(=O)O)[NH2+]1: N | 227.6

### C=CN1CCC(CN)CC1

- C=CN1CCC(C[NH3+])CC1: N | 227.0